**Enthalpies of isomers, computed (gas phase, 298.15 K)**

C20H29NO3 (±1.4 kJ/mol)

isomer: enthalpy above the lowest of these (kJ/mol)
OC[C@@H]1C[C@@H](OC2CCCC2)[C@@H]2CCCC[C@@]12Oc1ccccn1: 0
OC[C@@H]1C[C@H](OC2CCCC2)[C@@H]2CCCC[C@@]12Oc1ccccn1: 8
OC[C@@H]1C[C@@H](OC2CCCC2)[C@@H]2CCCC[C@]12Oc1ccccn1: 20
OC[C@@H]1C[C@@H](OC2CCCC2)[C@H]2CCCC[C@]12Oc1ccccn1: 21

C11H20O (±0.9 kJ/mol)

CCC/C=C/C(=O)CC(C)(C)C: 0
CCC/C=C\C(=O)CC(C)(C)C: 7

C8H13NO2 (±2 kJ/mol)

CCC(=O)/C=C\CNC(C)=O: 0
CC(C)c1cc(CCO)on1: 118

C8H14O2 (±0.8 kJ/mol)

CC(C)(C)C(=O)/C=C/CO: 0
CC(C)(C)C(=O)/C=C\CO: 1

C14H18NP (±1.1 kJ/mol)

CP(C)/C=C/C=C/C=C/c1ccc(N)cc1: 0
CP(C)/C=C/C=C\C=C\c1ccc(N)cc1: 4
CP(C)/C=C/C=C/C=C\c1ccc(N)cc1: 9
CP(C)/C=C/C=C\C=C/c1ccc(N)cc1: 15

C7H12N2O3 (±0.9 kJ/mol)

COC(=O)[C@@H]1CNC[C@H]1/C=N\O: 0
COC(=O)[C@@H]1CNC[C@@H]1/C=N/O: 4
COC(=O)[C@@H]1CNC[C@H]1/C=N/O: 5
COC(=O)[C@@H]1CNC[C@@H]1/C=N\O: 8

C12H18F2N4O3S2 (±1.4 kJ/mol)

COCN(C)CN[C@@H]1CC[C@@H](F)[C@@H](OC(=O)c2snnc2F)S1: 0
COCN(C)CN[C@@H]1CC[C@@H](F)[C@H](OC(=O)c2snnc2F)S1: 11
COCN(C)CN[C@@H]1CC[C@H](F)[C@H](OC(=O)c2snnc2F)S1: 14
COCN(C)CN[C@@H]1CC[C@H](F)[C@@H](OC(=O)c2snnc2F)S1: 17

C7H9NO (±0.8 kJ/mol)

CC(=O)C/C=C/CC#N: 0
CC(=O)C/C=C\CC#N: 1